Reaction energies, computed (isolated molecules, 298.15 K, machine-learned potential, ±0.7 kcal/mol):

| reaction | type | heat of reaction (kcal/mol) |
| --- | --- | --- |
| CSc1c[nH]c(S)n1 + OO = CS(=O)c1c[nH]c(S)n1 + O | oxidation of the sulfur atom with hydrogen peroxide | -50.5 |
| CSc1c[nH]c(S)n1 + ClCl = Sc1nc(SCCl)c[nH]1 + Cl | chlorination of a saturated carbon | -27.7 |
| CSc1c[nH]c(S)n1 + O[N+](=O)[O-] = CSc1nc(S)[nH]c1[N+](=O)[O-] + O | nitration of the aromatic ring with nitric acid | -30.1 |
| CSc1c[nH]c(S)n1 + ClCl = CSc1nc(S)[nH]c1Cl + Cl | chlorination of the aromatic ring | -25.1 |
| C[Si](C)(C)C=CC1CCC(C(F)(F)F)C1 + ClCl = C[Si](C)(C)C=CC1CC(Cl)C(C(F)(F)F)C1 + Cl | chlorination of a saturated carbon | -28.9 |
| C[Si](C)(C)C=CC1CCC(C(F)(F)F)C1 + Cl = C[Si](C)(C)CC(Cl)C1CCC(C(F)(F)F)C1 | addition of hydrogen chloride to the C=C bond | -15.1 |
| C[Si](C)(C)C=CC1CCC(C(F)(F)F)C1 + C = C=C[Si](C)(C)C + CC1CCC(C(F)(F)F)C1 | exchange of groups with methane | 6.0 |
| C[Si](C)(C)C=CC1CCC(C(F)(F)F)C1 + [H][H] = C[Si](C)(C)CCC1CCC(C(F)(F)F)C1 | hydrogenation of the C=C bond | -27.3 |
| COc1csc(N)n1 + O[N+](=O)[O-] = COc1nc(N)sc1[N+](=O)[O-] + O | nitration of the aromatic ring with nitric acid | -26.8 |
| COc1csc(N)n1 + ClCl = Nc1nc(OCCl)cs1 + Cl | chlorination of a saturated carbon | -30.7 |
| COc1csc(N)n1 + ClCl = COc1nc(N)sc1Cl + Cl | chlorination of the aromatic ring | -23.6 |